Distorted molecules, calculated positions (Å) and forces (eV/Å, ±0.009). Atoms in the order of the SMILES, hydrogens last

# COC[C@@H](CN)[S@@](C)=O

Energy above the relaxed shape: 4.288 eV

atom	x (Å)	y (Å)	z (Å)	Fx (eV/Å)	Fy (eV/Å)	Fz (eV/Å)
C1	1.902	-0.463	2.325	-0.256	-7.793	3.364
O2	1.139	-0.795	1.282	2.162	-0.763	-3.313
C3	0.029	-0.089	1.207	-6.013	-13.951	-3.842
C4	-0.617	-0.281	-0.307	0.068	2.103	4.223
C5	-2.053	0.354	-0.339	6.953	3.632	-6.604
N6	-1.959	1.899	-0.075	3.610	-3.612	-1.435
S7	0.480	0.647	-1.353	1.202	-1.702	-0.981
C8	1.510	-0.868	-1.958	-2.978	2.837	-3.008
O9	-0.351	0.944	-2.524	-0.617	1.021	-1.295
H10	2.825	-1.078	2.359	-0.343	0.621	-0.492
H11	2.074	0.460	2.540	0.943	5.944	0.689
H12	1.295	-0.940	3.167	0.988	1.009	0.200
H13	-0.792	-0.582	1.839	0.913	0.863	-0.179
H14	0.017	0.783	1.294	0.698	13.611	2.080
H15	-0.586	-1.282	-0.599	-0.241	-1.639	-0.332
H16	-2.231	0.118	-1.448	-0.672	0.849	1.391
H17	-2.719	-0.075	0.181	-4.589	-3.163	4.350
H18	-1.779	2.238	-1.018	0.373	0.241	0.136
H19	-2.868	2.073	0.023	-4.637	1.533	0.977
H20	2.291	-0.478	-2.604	-0.488	0.140	-0.658
H21	0.768	-1.555	-2.429	0.886	0.526	0.434
H22	2.010	-1.150	-1.166	2.039	-2.304	4.293

# CC(C)CC#CS(C)(=O)=O

Energy above the relaxed shape: 2.038 eV

atom	x (Å)	y (Å)	z (Å)	Fx (eV/Å)	Fy (eV/Å)	Fz (eV/Å)
C1	-2.421	-2.089	1.157	-1.761	3.451	-2.149
C2	-1.107	-1.460	0.712	0.160	-2.357	0.758
C3	-0.674	-1.994	-0.658	0.076	-0.410	0.474
C4	-1.300	-0.024	0.669	3.947	3.578	4.128
C5	0.041	0.737	0.441	-9.104	-4.511	1.385
C6	1.056	1.183	0.169	8.745	4.171	-2.300
S7	2.678	1.905	-0.178	-8.031	9.010	6.147
C8	2.346	2.949	-1.554	-2.028	-1.790	2.035
O9	3.487	0.931	-0.505	7.246	-8.641	-3.311
O10	2.989	2.742	0.986	-0.526	-1.087	-1.968
H11	-2.777	-1.729	2.094	0.081	0.430	0.904
H12	-3.258	-1.762	0.425	1.201	-0.675	0.880
H13	-2.412	-3.096	1.199	0.200	-3.354	-0.057
H14	-0.403	-1.743	1.536	-0.020	0.380	-0.971
H15	-0.540	-3.088	-0.566	-0.236	0.500	-0.469
H16	-1.425	-1.708	-1.409	0.066	-0.449	0.216
H17	0.266	-1.563	-0.998	0.106	0.019	0.193
H18	-1.997	0.292	-0.004	-1.886	0.843	-1.888
H19	-1.565	0.392	1.722	-0.158	-0.817	-1.663
H20	2.047	2.272	-2.290	-0.692	-0.704	-1.464
H21	1.607	3.646	-1.257	-0.617	0.650	0.034
H22	3.236	3.354	-1.767	3.234	1.765	-0.912

# CC(=O)O[C@@H](C=O)/C=C\[S@](C)=O

Energy above the relaxed shape: 0.537 eV

atom	x (Å)	y (Å)	z (Å)	Fx (eV/Å)	Fy (eV/Å)	Fz (eV/Å)
C1	2.809	1.550	-2.588	0.020	-0.003	-0.030
C2	1.865	0.524	-2.046	-0.006	-0.001	0.001
O3	1.737	-0.603	-2.440	0.005	-0.015	-0.011
O4	1.142	1.034	-1.020	-0.024	0.008	0.024
C5	0.302	0.089	-0.366	0.010	0.023	-0.022
C6	1.146	-0.905	0.431	0.034	0.003	0.023
O7	2.322	-0.753	0.631	-0.032	-0.012	-0.009
C8	-0.544	0.893	0.579	-0.009	-0.011	0.004
C9	-1.727	0.581	1.111	0.015	-0.007	0.058
S10	-2.684	-0.859	0.724	-0.097	-0.160	-0.026
C11	-2.881	-1.407	2.426	-1.881	-2.997	-0.207
O12	-1.803	-1.842	0.052	0.000	0.034	0.004
H13	3.561	1.768	-1.832	0.004	0.000	0.008
H14	3.286	1.164	-3.482	-0.007	0.002	0.011
H15	2.277	2.472	-2.808	-0.005	0.007	0.003
H16	-0.290	-0.476	-1.081	0.008	-0.004	0.002
H17	0.572	-1.757	0.824	-0.002	0.000	0.000
H18	-0.088	1.829	0.878	-0.003	-0.003	-0.006
H19	-2.226	1.270	1.782	0.003	-0.001	-0.010
H20	-1.896	-1.590	2.851	-0.075	-0.169	0.004
H21	-3.423	-0.651	2.991	-0.110	-0.122	0.012
H22	-3.572	-2.511	2.375	2.154	3.427	0.166